**Geometry, computed (gas phase, Å, at the energy minimum)**

Nc1ccc(/C=C/C=C\CCO)cc1, C12H15NO

Rotational constants (GHz): 1.797, 0.226, 0.210

29
C12H15NO
C -0.091 0.066 1.320
H 0.548 2.697 -1.871
H -0.630 0.785 -0.583
C 0.574 -3.139 -0.576
C 0.705 -2.165 2.006
C 1.001 -3.987 0.452
H 0.758 -1.793 3.021
H -2.206 3.985 -1.716
H -1.861 2.262 -1.661
N 1.417 -5.287 0.169
H 1.010 -5.685 -0.660
C -1.478 3.246 -1.382
C -0.168 3.484 -2.127
H -0.110 -1.205 -1.130
H -1.521 4.303 0.565
C -1.303 3.346 0.107
H -0.336 3.454 -3.202
C -0.526 1.015 0.470
C -0.865 2.354 0.904
H 0.610 4.785 -0.924
H 0.527 -3.516 -1.590
O 0.383 4.762 -1.857
C 0.275 -1.308 0.989
H 1.395 -4.119 2.558
H -0.757 2.554 1.964
C 0.218 -1.829 -0.310
C 1.063 -3.480 1.749
H 0.006 0.333 2.368
H 1.364 -5.921 0.948

Nc1ccc(/C=C\C=C/CCO)cc1, C12H15NO

Rotational constants (GHz): 2.060, 0.243, 0.229

29
C12H15NO
N 2.462 1.383 -4.574
H -0.031 2.262 -4.329
C -0.696 -1.608 3.476
H -1.488 -2.059 2.880
C -1.323 -0.654 4.489
C -1.168 -0.536 0.629
H -2.045 -0.832 1.190
H 3.427 1.270 -4.312
H 2.873 -0.392 -2.643
C -0.333 0.179 -1.649
C -1.348 -0.222 -0.670
C 0.254 1.533 -3.581
H -1.503 0.796 3.222
C 1.885 0.051 -2.630
C 0.959 -0.357 -1.681
C -0.667 1.114 -2.636
H -0.195 -2.411 4.020
H -0.543 -0.222 5.125
O -2.079 0.365 3.861
C 0.295 -0.891 2.612
H 0.894 0.090 0.875
H -2.365 -0.247 -1.045
H -2.020 -1.192 5.130
H 1.262 -0.693 3.062
H -1.667 1.527 -2.653
C 1.550 1.012 -3.585
H 1.235 -1.126 -0.975
C 0.081 -0.430 1.366
H 2.294 2.290 -4.973

Nc1ccc(/C=C\C=C\CCO)cc1, C12H15NO

Rotational constants (GHz): 1.257, 0.272, 0.249

29
C12H15NO
H 5.194 0.332 0.009
H -2.711 0.988 1.274
C 2.942 0.276 2.374
H -3.143 -0.018 -3.301
H 3.559 -0.082 3.188
C 3.529 0.573 1.143
C -2.578 -0.594 -2.565
C -3.149 -2.008 -2.512
H -2.270 -2.393 -0.833
H 1.144 0.210 3.524
H -3.631 0.380 -0.883
N 4.909 0.460 0.966
C -0.691 1.046 1.778
C 2.717 1.064 0.119
H -4.194 -1.973 -2.186
C 1.579 0.445 2.561
O -2.390 -2.854 -1.669
H 0.754 1.638 -0.487
H -1.541 -0.649 -2.902
C -1.595 0.230 -0.409
H -0.618 -0.093 -0.749
C -2.649 0.065 -1.225
C 0.748 0.897 1.530
H -0.957 1.375 2.776
H -3.121 -2.463 -3.500
H 3.162 1.337 -0.830
C -1.703 0.795 0.924
H 5.351 -0.209 1.573
C 1.353 1.224 0.312

CC(C)(C)C[C@@H](CC=O)c1ccc(N)cc1, C14H21NO

Rotational constants (GHz): 0.735, 0.335, 0.269

37
C14H21NO
H -1.842 0.124 0.501
C 0.353 -1.522 -0.339
C 3.424 -1.466 0.344
H 4.438 -1.567 -0.084
C 0.262 1.423 -1.367
C 0.242 1.913 0.965
N -1.200 4.782 -0.869
H 1.183 -0.451 1.326
C -0.847 -2.086 1.805
C -2.074 -0.829 0.030
H -0.035 -2.780 2.027
C -0.583 3.556 -0.603
H -2.419 -3.506 0.067
C -1.451 -3.201 -0.332
H 2.616 -0.497 -1.355
C -1.000 -1.883 0.299
H -1.769 -2.490 2.225
H -1.549 -3.099 -1.415
H -0.734 -3.998 -0.130
H -1.023 5.139 -1.793
H 3.096 0.561 -0.058
C -0.287 2.668 -1.639
H 0.991 -2.406 -0.252
H -0.638 -1.146 2.318
H -2.189 -0.653 -1.041
H -0.532 3.836 1.525
C 1.137 -0.336 0.242
C 0.530 1.015 -0.060
O 3.078 -2.181 1.253
H 0.199 -1.353 -1.410
C -0.308 3.163 0.706
H -1.035 5.486 -0.170
H -0.495 2.955 -2.663
H -3.034 -1.175 0.420
C 2.579 -0.382 -0.267
H 0.474 0.758 -2.194
H 0.442 1.628 1.991

O=[N+]([O-])c1ncc(Cc2cccc(/C=N/O)c2)[nH]1, C11H10N4O3

Rotational constants (GHz): 0.691, 0.199, 0.178

28
C11H10N4O3
C -3.254 -1.087 -1.276
H -2.018 3.094 0.209
N 2.246 -0.032 -0.113
C 3.098 0.576 1.796
C 0.652 -0.383 1.793
H -0.138 2.201 1.539
O 3.379 0.089 -2.492
C 1.961 0.051 1.224
C -2.631 1.166 -0.510
N 4.094 0.491 -1.574
H 3.268 0.792 2.836
O 5.224 0.919 -1.683
C 3.504 0.437 -0.262
C -1.322 -0.703 0.267
C -1.823 2.031 0.225
C -0.516 0.153 1.002
H 0.606 -0.036 2.826
N -3.057 -2.349 -1.292
N 4.064 0.813 0.852
H -4.071 -0.653 -1.847
O -4.004 -2.980 -2.099
H -3.752 -3.904 -2.038
H 0.601 -1.473 1.819
C -0.772 1.529 0.975
C -2.388 -0.204 -0.495
H 1.644 -0.325 -0.864
H -3.451 1.557 -1.097
H -1.142 -1.770 0.280

O=[N+]([O-])c1ncc(Cc2cccc(/C=N\O)c2)[nH]1, C11H10N4O3

Rotational constants (GHz): 0.645, 0.320, 0.232

28
C11H10N4O3
N -1.584 -0.277 -0.590
N 0.627 3.335 0.574
H -1.215 3.091 0.321
H 0.606 -1.232 -2.373
O -3.244 1.631 0.202
C -2.908 -0.512 -0.457
C -1.035 -1.450 -1.039
C 1.724 2.688 0.713
C 1.299 -0.891 -0.382
N -3.272 -1.721 -0.780
C 2.719 -0.829 1.569
O -0.457 2.504 0.250
H 3.289 -1.350 2.325
O -4.958 0.291 0.144
C 1.300 0.499 -0.399
C 0.419 -1.615 -1.367
H 0.644 -2.681 -1.382
C -2.097 -2.322 -1.147
N -3.780 0.539 -0.002
H -2.073 -3.347 -1.474
C 2.662 0.559 1.580
C 2.014 -1.554 0.612
H 0.778 1.025 -1.186
H 2.555 3.319 1.001
H 2.017 -2.636 0.642
C 1.918 1.232 0.610
H 3.169 1.119 2.355
H -1.118 0.582 -0.321